# Electron affinities of radicals (computed, isolated molecules, 298.15 K, machine-learned potential, ±0.02 eV)

| radical | anion | electron affinity (eV) |
| --- | --- | --- |
| CN(C[O])C(=O)CCO | CN(C[O-])C(=O)CCO | 2.860 |
| CN(CO)C(=O)[CH]CO | CN(CO)C(=O)[CH-]CO | 2.154 |
| COCN=C[CH]C(=O)O | COCN=C[CH-]C(=O)O | 2.766 |
| COCN=CCC([O])=O | COCN=CCC(=O)[O-] | 3.699 |
| [CH2]C(=O)NC(C)CC(N)=O | [CH2-]C(=O)NC(C)CC(N)=O | 2.100 |
| CC(=O)[N]C(C)CC(N)=O | CC(=O)[N-]C(C)CC(N)=O | 3.305 |
| CC(=O)NC(C)[CH]C(N)=O | CC(=O)NC(C)[CH-]C(N)=O | 2.077 |
| CC(=O)NC(C)CC([NH])=O | CC(=O)NC(C)CC([NH-])=O | 3.482 |
| [O]CN1CCNCC1 | [O-]CN1CCNCC1 | 2.162 |
| OCN1CC[N]CC1 | OCN1CC[N-]CC1 | 1.013 |
| [NH]C(=O)COC(=O)C(O)Cl | [NH-]C(=O)COC(=O)C(O)Cl | 3.372 |
| NC(=O)[CH]OC(=O)C(O)Cl | NC(=O)[CH-]OC(=O)C(O)Cl | 2.118 |
| NC(=O)COC(=O)[C](O)Cl | NC(=O)COC(=O)[C-](O)Cl | 2.031 |